## Bond dissociation enthalpies (computed, isolated molecules, 298.15 K, ±0.5 kcal/mol)

### NC(=O)CC=CCCc1ccccc1

| bond | radicals formed | bond dissociation enthalpy (kcal/mol) |
| --- | --- | --- |
| C-N | [NH2] + O=[C]CC=CCCc1ccccc1 | 101.3 |
| C-C | N[C]=O + [CH2]C=CCCc1ccccc1 | 75.9 |
| C-C | [CH2]C(N)=O + [CH]=CCCc1ccccc1 | 101.0 |
| C-C | [CH]=CCC(N)=O + [CH2]Cc1ccccc1 | 105.1 |
| C-C | [CH2]C=CCC(N)=O + [CH2]c1ccccc1 | 65.7 |
| C-C | [CH2]CC=CCC(N)=O + [c]1ccccc1 | 105.8 |
| N-H | [NH]C(=O)CC=CCCc1ccccc1 + [H] | 113.6 |
| C-H | NC(=O)[CH]C=CCCc1ccccc1 + [H] | 84.9 |
| C-H | NC(=O)C[C]=CCCc1ccccc1 + [H] | 108.6 |
| C-H | NC(=O)CC=[C]CCc1ccccc1 + [H] | 108.8 |
| C-H | NC(=O)CC=C[CH]Cc1ccccc1 + [H] | 86.9 |
| C-H | NC(=O)CC=CC[CH]c1ccccc1 + [H] | 89.9 |
| C-H | NC(=O)CC=CCCc1[c]cccc1 + [H] | 112.7 |
| C-H | NC(=O)CC=CCCc1c[c]ccc1 + [H] | 112.7 |
| C-H | NC(=O)CC=CCCc1cc[c]cc1 + [H] | 113.1 |

### CCC1CNC(SC)OC1

| bond | radicals formed | bond dissociation enthalpy (kcal/mol) |
| --- | --- | --- |
| C-C | [CH3] + [CH2]C1CNC(SC)OC1 | 88.8 |
| C-C | [CH2]C + CSC1NC[CH]CO1 | 89.7 |
| C-S | CCC1CN[CH]OC1 + C[S] | 68.3 |
| C-S | CCC1CNC([S])OC1 + [CH3] | 75.1 |
| C-H | [CH2]CC1CNC(SC)OC1 + [H] | 101.0 |
| C-H | C[CH]C1CNC(SC)OC1 + [H] | 98.3 |
| C-H | CC[C]1CNC(SC)OC1 + [H] | 98.4 |
| C-H | CCC1[CH]NC(SC)OC1 + [H] | 93.2 |
| N-H | CCC1C[N]C(SC)OC1 + [H] | 96.7 |
| C-H | CCC1CN[C](SC)OC1 + [H] | 91.8 |
| C-H | [CH2]SC1NCC(CC)CO1 + [H] | 94.7 |
| C-H | CCC1[CH]OC(SC)NC1 + [H] | 96.4 |

### COC(=O)C(C)O

| bond | radicals formed | bond dissociation enthalpy (kcal/mol) |
| --- | --- | --- |
| C-O | [CH3] + CC(O)C([O])=O | 90.0 |
| C-O | C[O] + CC(O)[C]=O | 101.4 |
| C-C | CO[C]=O + C[CH]O | 90.3 |
| C-C | COC(=O)[CH]O + [CH3] | 76.3 |
| C-O | C[CH]C(=O)OC + [OH] | 89.5 |
| C-H | [CH2]OC(=O)C(C)O + [H] | 100.0 |
| C-H | COC(=O)[C](C)O + [H] | 82.2 |
| C-H | [CH2]C(O)C(=O)OC + [H] | 102.8 |
| O-H | COC(=O)C(C)[O] + [H] | 110.2 |

### CSCN(C=O)Cc1ccc(C(F)(F)F)cc1

| bond | radicals formed | bond dissociation enthalpy (kcal/mol) |
| --- | --- | --- |
| C-S | [CH3] + O=CN(C[S])Cc1ccc(C(F)(F)F)cc1 | 75.6 |
| C-S | C[S] + [CH2]N(C=O)Cc1ccc(C(F)(F)F)cc1 | 68.0 |
| C-N | [CH2]SC + O=C[N]Cc1ccc(C(F)(F)F)cc1 | 88.4 |
| C-N | CSC[N]Cc1ccc(C(F)(F)F)cc1 + [CH]=O | 94.6 |
| C-N | CSC[N]C=O + [CH2]c1ccc(C(F)(F)F)cc1 | 81.4 |
| C-C | [CH2]N(C=O)CSC + FC(F)(F)c1cc[c]cc1 | 97.6 |
| C-C | CSCN(C=O)Cc1cc[c]cc1 + F[C](F)F | 110.5 |
| C-F | CSCN(C=O)Cc1ccc([C](F)F)cc1 + [F] | 119.1 |
| C-H | [CH2]SCN(C=O)Cc1ccc(C(F)(F)F)cc1 + [H] | 94.9 |
| C-H | CS[CH]N(C=O)Cc1ccc(C(F)(F)F)cc1 + [H] | 93.3 |
| C-H | CSCN([C]=O)Cc1ccc(C(F)(F)F)cc1 + [H] | 94.4 |
| C-H | CSCN([CH]c1ccc(C(F)(F)F)cc1)C=O + [H] | 88.7 |
| C-H | CSCN(C=O)Cc1[c]cc(C(F)(F)F)cc1 + [H] | 113.4 |
| C-H | CSCN(C=O)Cc1c[c]c(C(F)(F)F)cc1 + [H] | 114.1 |